# Calculated vibrations of COC(=O)COc1cc(NO)nnc1[N+](=O)[O-], C7H8N4O6 (gas phase, harmonic)

Frequencies (harmonic, cm-1): 29, 38, 40, 44, 63, 125, 139, 147, 156, 171, 195, 239, 266, 289, 320, 354, 379, 399, 465, 507, 525, 549, 587, 598, 641, 700, 711, 742, 751, 790, 838, 868, 872, 876, 1003, 1043, 1063, 1067, 1094, 1172, 1187, 1193, 1221, 1228, 1289, 1315, 1332, 1383, 1402, 1406, 1431, 1474, 1482, 1483, 1498, 1504, 1506, 1605, 1612, 1640, 1802, 3072, 3079, 3144, 3158, 3193, 3235, 3533, 3817
Zero-point energy: 4.778 eV
Entropy at 298.15 K (vibrations below 60 cm^-1 counted as 60): 541.1 J/(mol K)
Rotational constants (GHz): 0.526, 0.413, 0.276